**Reaction thermochemistry, calculated (gas phase, 298.15 K, machine-learned potential, ±3 kJ/mol)**

reaction: type | reaction enthalpy (kJ/mol) | ΔG (kJ/mol)
Fc1cnccc1S + ClCl (chlorine) -> Fc1cncc(Cl)c1S + Cl (hydrogen chloride): chlorination of the aromatic ring | -116.9 | -113.9
Fc1cnccc1S + O[N+](=O)[O-] (nitric acid) -> O=[N+]([O-])c1cncc(F)c1S + O (water): nitration of the aromatic ring with nitric acid | -105.6 | -97.6